Deprotonation enthalpies (calculated, isolated molecules, 298.15 K, ±0.5 kcal/mol):

**N#Cc1ccncc1C(=O)OB(O)OCCO**

| ion formed | atom | deprotonation enthalpy (kcal/mol) |
| --- | --- | --- |
| N#Cc1ccncc1C(=O)OB([O-])OCCO | O | 337.2 |

**N#Cc1ccsc1N**

| ion formed | atom | deprotonation enthalpy (kcal/mol) |
| --- | --- | --- |
| N#Cc1ccsc1[NH-] | N | 342.4 |

**N#Cc1cn[nH]c1**

| ion formed | atom | deprotonation enthalpy (kcal/mol) |
| --- | --- | --- |
| N#Cc1cn[n-]c1 | N | 334.1 |

**N#Cc1cn[nH]n1**

| ion formed | atom | deprotonation enthalpy (kcal/mol) |
| --- | --- | --- |
| N#Cc1cn[n-]n1 | N | 325.4 |

**N#Cc1cnc(C(=O)O)cc1N**

| ion formed | atom | deprotonation enthalpy (kcal/mol) |
| --- | --- | --- |
| N#Cc1cnc(C(=O)O)cc1[NH-] | N | 330.6 |
| N#Cc1cnc(C(=O)[O-])cc1N | O | 337.8 |

**N#Cc1cnc(Oc2ncc[nH]2)nc1**

| ion formed | atom | deprotonation enthalpy (kcal/mol) |
| --- | --- | --- |
| N#Cc1cnc(Oc2ncc[n-]2)nc1 | N | 333.7 |